## Geometry and vibrations (computed, gas phase, Å, at the energy minimum)

### CP(C)[C@@H]1C[C@@H](NO)C[C@H]2C[C@@H](Cc3ccno3)C[C@@H]2C1, C16H27N2O2P

48
CP(C)[C@@H]1C[C@@H](NO)C[C@H]2C[C@@H](Cc3ccno3)C[C@@H]2C1 C16H27N2O2P
H -1.512 1.536 0.617
H 2.585 1.582 0.865
H 3.041 -1.493 -2.994
H -1.680 -1.441 1.076
H 2.720 1.599 4.118
H 2.185 2.513 -1.816
C 0.907 0.457 -3.978
H -4.072 0.836 1.411
N 2.003 0.214 3.053
H 2.365 0.771 -1.910
C 0.207 -0.749 1.783
H 0.462 2.447 -3.402
C 0.905 1.377 -0.449
H 2.632 -0.525 2.746
H 0.016 -0.508 -1.017
H -1.279 2.089 -1.908
H -1.333 -1.593 4.338
C 0.556 1.489 -2.890
P -2.225 0.120 2.842
C 0.980 -0.942 -3.480
C -0.311 0.520 -0.822
H 1.873 0.711 -4.414
H -2.556 -2.287 3.249
H 2.315 -0.061 0.289
H 0.508 2.347 -0.123
H -1.425 0.528 -2.713
C -3.916 0.029 2.125
N 0.052 -2.874 -2.836
C -1.249 -0.481 1.382
O 2.887 1.341 3.209
C -2.290 -1.415 3.851
O -0.185 -1.611 -3.376
C -1.422 0.516 0.223
C 1.344 -2.926 -2.641
C 1.083 0.496 1.944
C 1.634 1.574 -1.785
C 1.811 0.845 0.649
H 0.665 -1.406 1.039
H 0.220 -1.300 2.726
H -2.372 0.298 -0.269
H 0.163 0.500 -4.775
H 0.472 1.341 2.271
C -0.748 1.161 -2.139
H 1.768 -3.826 -2.226
H -4.094 -0.928 1.630
H -4.643 0.150 2.928
H -3.039 -1.287 4.633
C 1.994 -1.730 -3.033

Vibrational wavenumbers, cm⁻¹: 21, 25, 43, 58, 62, 82, 102, 119, 132, 151, 189, 194, 204, 207, 236, 245, 262, 272, 280, 298, 317, 322, 334, 366, 376, 423, 464, 474, 495, 527, 584, 617, 624, 640, 670, 678, 708, 726, 769, 799, 803, 826, 828, 863, 867, 874, 877, 897, 910, 913, 925, 932, 946, 952, 964, 967, 998, 1004, 1008, 1036, 1046, 1050, 1067, 1074, 1098, 1108, 1126, 1132, 1139, 1152, 1173, 1180, 1196, 1212, 1216, 1250, 1255, 1273, 1279, 1284, 1296, 1308, 1314, 1317, 1323, 1329, 1333, 1341, 1343, 1350, 1367, 1377, 1386, 1392, 1396, 1401, 1408, 1413, 1466, 1470, 1476, 1480, 1484, 1487, 1492, 1492, 1498, 1502, 1509, 1518, 1636, 2982, 2986, 2993, 3002, 3016, 3020, 3022, 3024, 3031, 3038, 3047, 3049, 3061, 3064, 3068, 3082, 3094, 3098, 3104, 3108, 3110, 3129, 3130, 3249, 3279, 3443, 3837
Zero-point energy: 262.7 kcal/mol
Entropy at 298.15 K (vibrations below 60 cm^-1 counted as 60): 634.0 J/(mol K)
Rotational constants (GHz): 0.374, 0.184, 0.159

### C#CC=O (formylacetylene), C3H2O

6
C#CC=O C3H2O
O 1.491 0.505 -1.320
H 0.168 1.782 -0.499
C -0.150 -0.244 0.173
C 0.552 0.758 -0.604
C -0.766 -1.041 0.837
H -1.295 -1.760 1.413

Vibrational wavenumbers, cm⁻¹: 204, 261, 620, 662, 704, 959, 997, 1418, 1730, 2154, 3000, 3458
Zero-point energy: 23.1 kcal/mol
Entropy at 298.15 K (vibrations below 60 cm^-1 counted as 60): 275.5 J/(mol K)
Rotational constants (GHz): 67.693, 4.838, 4.516

### O=C1[C@@H](OC(F)(F)F)CC[C@@H]1c1ccc(F)cc1, C12H10F4O2

28
O=C1[C@@H](OC(F)(F)F)CC[C@@H]1c1ccc(F)cc1 C12H10F4O2
C -1.760 1.111 0.621
H 0.809 0.150 1.662
O 1.234 -2.964 -1.016
F -3.692 4.155 0.588
H 0.178 3.033 -1.373
O -0.877 -1.195 -1.611
F 0.383 -4.641 0.175
C 0.894 -1.915 -0.115
C 1.459 -4.158 -0.453
H -3.625 1.748 1.510
C -0.681 1.466 -0.190
C -2.709 3.277 0.332
H 0.306 -2.314 0.718
C -2.782 2.012 0.889
C -1.661 3.665 -0.480
C 2.062 -1.087 0.397
C 0.001 -0.905 -0.847
F 2.442 -4.119 0.458
C -0.648 2.746 -0.737
H -1.644 4.660 -0.898
H 2.575 -1.547 1.237
F 1.806 -5.004 -1.402
H 2.101 1.056 0.885
C 0.440 0.501 -0.438
C 1.390 0.245 0.742
H -1.816 0.116 1.045
H 2.777 -0.953 -0.416
H 1.037 0.860 -1.284

Vibrational wavenumbers, cm⁻¹: 16, 19, 28, 49, 82, 114, 147, 183, 204, 237, 268, 328, 374, 384, 415, 421, 453, 490, 512, 539, 547, 570, 628, 644, 650, 660, 722, 748, 765, 825, 828, 846, 873, 887, 903, 943, 955, 973, 998, 1008, 1035, 1090, 1112, 1139, 1161, 1178, 1180, 1189, 1192, 1220, 1268, 1269, 1292, 1299, 1315, 1321, 1325, 1331, 1337, 1367, 1406, 1451, 1501, 1511, 1556, 1644, 1661, 1823, 3018, 3042, 3050, 3064, 3123, 3139, 3174, 3181, 3217, 3218
Zero-point energy: 128.1 kcal/mol
Entropy at 298.15 K (vibrations below 60 cm^-1 counted as 60): 523.5 J/(mol K)
Rotational constants (GHz): 1.314, 0.158, 0.153